Computed isomers (isolated molecules, 298.15 K)

C12H13N5 (±1.1 kJ/mol)

{"isomer": "C(=C/[C@H]1CCCc2nc[nH]c21)/c1cncnn1", "delta_h_relative_to_the_lowest_isomer_listed_kj_per_mol": 0}
{"isomer": "C(=C\\[C@H]1CCCc2nc[nH]c21)/c1cncnn1", "delta_h_relative_to_the_lowest_isomer_listed_kj_per_mol": 6}

C10H10N4O3 (±3 kJ/mol)

{"isomer": "CC(=O)Nc1ccc(Oc2ncn[nH]2)c(O)c1", "delta_h_relative_to_the_lowest_isomer_listed_kj_per_mol": 0}
{"isomer": "COc1nc(C(C)=O)cn1/C=C(C#N)/C=N/O", "delta_h_relative_to_the_lowest_isomer_listed_kj_per_mol": 259}
{"isomer": "OCc1c(COc2ccnnc2)cnnc1O", "delta_h_relative_to_the_lowest_isomer_listed_kj_per_mol": 255}
{"isomer": "COC(=O)c1cc(C)c(NO)c2nnncc12", "delta_h_relative_to_the_lowest_isomer_listed_kj_per_mol": 277}
{"isomer": "C[C@H](Cc1nnon1)c1ccccc1[N+](=O)[O-]", "delta_h_relative_to_the_lowest_isomer_listed_kj_per_mol": 487}
{"isomer": "O=C(Oc1nnc[nH]1)c1cccnc1CCO", "delta_h_relative_to_the_lowest_isomer_listed_kj_per_mol": 56}
{"isomer": "O=C(Cc1nnno1)[C@H]1CNCc2ccoc21", "delta_h_relative_to_the_lowest_isomer_listed_kj_per_mol": 274}
{"isomer": "NC(=O)c1ccc([C@H](O)Cc2nnon2)cc1", "delta_h_relative_to_the_lowest_isomer_listed_kj_per_mol": 177}

C6H11O2P (±0.8 kJ/mol)

{"isomer": "CP(C)CC(=O)/C=C/O", "delta_h_relative_to_the_lowest_isomer_listed_kj_per_mol": 36}
{"isomer": "CP(C)CC(=O)/C=C\\O", "delta_h_relative_to_the_lowest_isomer_listed_kj_per_mol": 0}

C9H16O2 (±0.9 kJ/mol)

{"isomer": "O[C@H]1CCC[C@@H]2COCC[C@H]21", "delta_h_relative_to_the_lowest_isomer_listed_kj_per_mol": 27}
{"isomer": "O[C@H]1CCC[C@H]2COCC[C@@H]21", "delta_h_relative_to_the_lowest_isomer_listed_kj_per_mol": 0}
{"isomer": "O[C@H]1CCC[C@@H]2COCC[C@@H]21", "delta_h_relative_to_the_lowest_isomer_listed_kj_per_mol": 9}
{"isomer": "O[C@H]1CCC[C@H]2COCC[C@H]21", "delta_h_relative_to_the_lowest_isomer_listed_kj_per_mol": 10}

C10H12O2 (±0.9 kJ/mol)

{"isomer": "C#C/C=C/CO[C@H](C=C)[C@@H]1CO1", "delta_h_relative_to_the_lowest_isomer_listed_kj_per_mol": 3}
{"isomer": "C#C/C=C\\CO[C@H](C=C)[C@H]1CO1", "delta_h_relative_to_the_lowest_isomer_listed_kj_per_mol": 3}
{"isomer": "C#C/C=C/CO[C@H](C=C)[C@H]1CO1", "delta_h_relative_to_the_lowest_isomer_listed_kj_per_mol": 0}
{"isomer": "C#C/C=C\\CO[C@H](C=C)[C@@H]1CO1", "delta_h_relative_to_the_lowest_isomer_listed_kj_per_mol": 1}

C7H10O3Si (±0.9 kJ/mol)

{"isomer": "C=C/C=C(\\[SiH3])C(=O)C(=O)OC", "delta_h_relative_to_the_lowest_isomer_listed_kj_per_mol": 0}
{"isomer": "C=C/C=C(/[SiH3])C(=O)C(=O)OC", "delta_h_relative_to_the_lowest_isomer_listed_kj_per_mol": 5}

C5H11FN2S (±0.8 kJ/mol)

{"isomer": "CS[C@H]1CNCN[C@@H]1F", "delta_h_relative_to_the_lowest_isomer_listed_kj_per_mol": 10}
{"isomer": "CS[C@H]1CNCN[C@H]1F", "delta_h_relative_to_the_lowest_isomer_listed_kj_per_mol": 0}

C9H8F3N (±1 kJ/mol)

{"isomer": "Fc1ccc([C@H]2N[C@@H]2C(F)F)cc1", "delta_h_relative_to_the_lowest_isomer_listed_kj_per_mol": 0}
{"isomer": "Fc1ccc([C@H]2N[C@H]2C(F)F)cc1", "delta_h_relative_to_the_lowest_isomer_listed_kj_per_mol": 0}